A relaxed molecule, calculated positions (Å). Atoms in the order of the SMILES, hydrogens last

29
C16H11FS
F -5.015 -0.237 -4.177
C -3.998 -0.190 -3.300
C -3.642 -1.345 -2.628
C -2.586 -1.288 -1.727
C -1.894 -0.097 -1.496
C -0.768 -0.046 -0.540
C 0.359 0.739 -0.800
C 1.416 0.793 0.097
C 1.388 0.050 1.281
C 2.518 0.099 2.212
C 3.837 0.363 1.935
C 4.667 0.325 3.086
C 3.968 0.036 4.222
S 2.303 -0.187 3.899
C 0.263 -0.736 1.542
C -0.798 -0.778 0.649
C -2.289 1.048 -2.195
C -3.342 1.010 -3.101
H -4.174 -2.264 -2.821
H -2.280 -2.190 -1.214
H 0.415 1.303 -1.720
H 2.267 1.425 -0.117
H 4.201 0.551 0.936
H 5.731 0.497 3.070
H 4.340 -0.054 5.229
H 0.219 -1.325 2.449
H -1.667 -1.377 0.886
H -1.784 1.985 -2.013
H -3.656 1.890 -3.642

SMILES: Fc1ccc(-c2ccc(-c3cccs3)cc2)cc1